Bond dissociation enthalpy by substituent, computed (gas phase, 298.15 K, from a machine-learned potential, ±1.9 kJ/mol):

substituent: molecule; product; bond dissociation enthalpy (kJ/mol)
dimethylamino: CCC#CCN(C)C; CCC#C[CH]N(C)C + [H]; 342
methylthio: CCC#CCSC; CCC#C[CH]SC + [H]; 345
methoxycarbonyl: CCC#CCC(=O)OC; CCC#C[CH]C(=O)OC + [H]; 353
methyl: CCC#CCC; C[CH]C#CCC + [H]; 369
methylsulfinyl: CCC#CCS(C)=O; CCC#C[CH]S(C)=O + [H]; 375

ethynyl: C#CC1CCN(C(C)C)C(=O)C1; C#C[C]1CCN(C(C)C)C(=O)C1 + [H]; 362
amino: CC(C)N1CCC(N)CC1=O; CC(C)N1CC[C](N)CC1=O + [H]; 382
chloro: CC(C)N1CCC(Cl)CC1=O; CC(C)N1CC[C](Cl)CC1=O + [H]; 404
benzyl: CC(C)N1CCC(Cc2ccccc2)CC1=O; CC(C)N1CC[C](Cc2ccccc2)CC1=O + [H]; 405
ethyl: CCC1CCN(C(C)C)C(=O)C1; CC[C]1CCN(C(C)C)C(=O)C1 + [H]; 405

cyano: CC(O)C#N; C[C](O)C#N + [H]; 357
methylthio: CSC(C)O; CS[C](C)O + [H]; 386
chloromethyl: CC(O)CCl; C[C](O)CCl + [H]; 391
phenoxy: CC(O)Oc1ccccc1; C[C](O)Oc1ccccc1 + [H]; 402
fluoro: CC(O)F; C[C](O)F + [H]; 409